Electron affinities of radicals, computed (gas phase, 298.15 K, from a machine-learned potential, ±0.02 eV)

radical: anion; electron affinity (eV)
C=C[C](C=O)C(C)C: C=C[C-](C=O)C(C)C; 2.012
C=C[C](C=O)C(F)(F)F: C=C[C-](C=O)C(F)(F)F; 2.701
C=C[C](C=O)C1CCC1: C=C[C-](C=O)C1CCC1; 1.888
C=C[C](C=O)C=O: C=C[C-](C=O)C=O; 2.778